Conformers, computed (gas phase, atoms numbered as in the SMILES, hydrogens last, machine-learned potential, ±0.1 kcal/mol)

**FC(F)[C@H]1CCC=C[C@@H]1Cl**

conformer: shape | energy above the lowest (kcal/mol)
1: F1-C2-C4-C5 -58° | 0.00
2: F1-C2-C4-C5 58° | 0.92
3: F1-C2-C4-C5 172° | 2.40
4: F1-C2-C4-C5 176° | 2.98

**C=CO[C@H](/C=C/c1cccs1)C(=O)OC**

1: C1-C2-O3-C4 -1°; C2-O3-C4-C5 -170°; O3-C4-C5-C6 -7°; C5-C6-C7-C8 176°; O3-C4-C12-O13 -153° | 0.00
2: C1-C2-O3-C4 0°; C2-O3-C4-C5 -169°; O3-C4-C5-C6 -8°; C5-C6-C7-C8 180°; O3-C4-C12-O13 23° | 0.31
3: C1-C2-O3-C4 -1°; C2-O3-C4-C5 -170°; O3-C4-C5-C6 -3°; C5-C6-C7-C8 -3°; O3-C4-C12-O13 -155° | 1.05
4: C1-C2-O3-C4 8°; C2-O3-C4-C5 -82°; O3-C4-C5-C6 -9°; C5-C6-C7-C8 -180°; O3-C4-C12-O13 -156° | 1.66
5: C1-C2-O3-C4 177°; C2-O3-C4-C5 -170°; O3-C4-C5-C6 -3°; C5-C6-C7-C8 -178°; O3-C4-C12-O13 6° | 1.96